Computed proton affinities (gas phase, 298.15 K, ±0.5 kcal/mol)

**CCOC(CO)N(C)c1scc(C(N)=O)c1C=NO**

ion formed	atom	proton affinity (kcal/mol)
CCOC(CO)N(C)c1scc(C(N)=O)c1C=[NH+]O	N	234.6
CCOC(CO)[NH+](C)c1scc(C(N)=O)c1C=NO	N	228.7

**C=CSC(C=C)c1ccc(C)cc1**

ion formed	atom	proton affinity (kcal/mol)
C=C[SH+]C(C=C)c1ccc(C)cc1	S	205.0

**O=C1C(CO)CCC1C1CC1**

ion formed	atom	proton affinity (kcal/mol)
OCC1CCC(C2CC2)C1=[OH+]	O	210.6

**CS(=O)(=O)CC=NCC1CC1**

ion formed	atom	proton affinity (kcal/mol)
CS(=O)(=O)CC=[NH+]CC1CC1	N	223.2

**C#CCC(Br)CO**

ion formed	atom	proton affinity (kcal/mol)
C#CCC(Br)C[OH2+]	O	192.9

**CCC(N)n1cnnc1NC**

ion formed	atom	proton affinity (kcal/mol)
CCC(N)n1cn[nH+]c1NC	N	240.1
CCC(N)n1c[nH+]nc1NC	N	237.1
CCC(N)n1cnnc1[NH2+]C	N	215.6
CCC([NH3+])n1cnnc1NC	N	212.1

**COCCN(C)C(C)=O**

ion formed	atom	proton affinity (kcal/mol)
COCCN(C)C(C)=[OH+]	O	227.2

**NCC1CCC1C(N)=O**

ion formed	atom	proton affinity (kcal/mol)
NC(=O)C1CCC1C[NH3+]	N	235.4

**O=C(Nc1ccc(C(F)(F)C(=O)O)cc1)c1ccccc1**

ion formed	atom	proton affinity (kcal/mol)
O=C(O)C(F)(F)c1ccc(NC(=[OH+])c2ccccc2)cc1	O	211.9
O=C(Nc1ccc(C(F)(F)C(O)=[OH+])cc1)c1ccccc1	O	189.1

**O=C(O)CS(=O)(=O)NCc1ccccc1**

ion formed	atom	proton affinity (kcal/mol)
O=S(=O)(CC(O)=[OH+])NCc1ccccc1	O	200.0
O=C(O)CS(=O)(=[OH+])NCc1ccccc1	O	196.1
O=C([OH2+])CS(=O)(=O)NCc1ccccc1	O	186.8

**CP(C)C(=N)CC#N**

ion formed	atom	proton affinity (kcal/mol)
CP(C)C(=[NH2+])CC#N	N	220.0
C[PH+](C)C(=N)CC#N	P	217.8
CP(C)C(=N)CC#[NH+]	N	196.1